# Bond lengths and angles (calculated, gas phase, atoms numbered as in the SMILES, hydrogens last)

## CC(C)(C)/C(=N/O/C=N\O)[C@@H]1O[C@](S)(C(=O)O)[C@H]1F

bond,length (Å)
C1-C2,1.535
C2-C3,1.534
C2-C4,1.528
C2-C5,1.518
C5=N6,1.280
N6-O7,1.420
O7-C8,1.355
C8=N9,1.269
N9-O10,1.403
C5-C11,1.508
C11-O12,1.448
O12-C13,1.445
C13-S14,1.794
C13-C15,1.521
C15=O16,1.200
C15-O17,1.339
C13-C18,1.542
C18-F19,1.361
C18-C11,1.534

angle,value (degrees)
C1-C2-C3,110.0
C1-C2-C4,108.4
C1-C2-C5,110.6
C3-C2-C4,109.0
C3-C2-C5,108.5
C4-C2-C5,110.3
C2-C5-N6,117.1
C2-C5-C11,123.3
N6-C5-C11,119.6
C5-N6-O7,109.9
N6-O7-C8,109.0
O7-C8-N9,123.3
C8-N9-O10,111.1
C5-C11-O12,115.2

## CC(C)(C)/C(=N\c1ccoc1C(=O)O)[C@@H]1CCNC1

bond,length (Å)
C1-C2,1.533
C2-C3,1.526
C2-C4,1.538
C2-C5,1.531
C5=N6,1.276
N6-C7,1.377
C7:C8,1.430
C8:C9,1.358
C9:O10,1.346
O10:C11,1.372
C11-C12,1.444
C12=O13,1.214
C12-O14,1.345
C5-C15,1.511
C15-C16,1.534
C16-C17,1.551
C17-N18,1.468
N18-C19,1.451
C11:C7,1.373
C19-C15,1.557

angle,value (degrees)
C1-C2-C3,107.6
C1-C2-C4,109.5
C1-C2-C5,110.5
C3-C2-C4,107.8
C3-C2-C5,115.1
C4-C2-C5,106.4
C2-C5-N6,128.8
C2-C5-C15,116.6
N6-C5-C15,114.6
C5-N6-C7,130.0
N6-C7-C8,126.1
N6-C7-C11,127.3
C8-C7-C11,105.7
C7-C8-C9,105.9

## CC(C)(C)/C(=N\c1nnc(O)o1)c1cncnn1

bond,length (Å)
C1-C2,1.535
C2-C3,1.536
C2-C4,1.536
C2-C5,1.527
C5=N6,1.282
N6-C7,1.370
C7:N8,1.289
N8:N9,1.410
N9:C10,1.284
C10-O11,1.322
C10:O12,1.342
C5-C13,1.496
C13:C14,1.403
C14:N15,1.319
N15:C16,1.341
C16:N17,1.326
N17:N18,1.334
O12:C7,1.368
N18:C13,1.327

angle,value (degrees)
C1-C2-C3,107.1
C1-C2-C4,110.0
C1-C2-C5,111.6
C3-C2-C4,109.6
C3-C2-C5,109.7
C4-C2-C5,108.8
C2-C5-N6,129.4
C2-C5-C13,119.9
N6-C5-C13,110.8
C5-N6-C7,124.8
N6-C7-N8,130.1
N6-C7-O12,116.0
N8-C7-O12,113.3
C7-N8-N9,105.8

## CC(C)(C)/C(=N/c1nnn[nH]1)c1nn[nH]n1

bond,length (Å)
C1-C2,1.532
C2-C3,1.536
C2-C4,1.524
C2-C5,1.513
C5=N6,1.279
N6-C7,1.385
C7:N8,1.316
N8:N9,1.360
N9:N10,1.288
N10:N11,1.345
C5-C12,1.485
C12:N13,1.356
N13:N14,1.305
N14:N15,1.317
N15:N16,1.322
N11:C7,1.340
N16:C12,1.324

angle,value (degrees)
C1-C2-C3,109.7
C1-C2-C4,109.8
C1-C2-C5,109.3
C3-C2-C4,109.5
C3-C2-C5,108.1
C4-C2-C5,110.5
C2-C5-N6,120.0
C2-C5-C12,118.5
N6-C5-C12,121.4
C5-N6-C7,119.8
N6-C7-N8,129.4
N6-C7-N11,122.0
N8-C7-N11,108.4
C7-N8-N9,105.5

## CC(C)(C)/C(=N\c1nnn[nH]1)c1nn[nH]n1

bond,length (Å)
C1-C2,1.535
C2-C3,1.536
C2-C4,1.533
C2-C5,1.528
C5=N6,1.279
N6-C7,1.377
C7:N8,1.317
N8:N9,1.362
N9:N10,1.286
N10:N11,1.348
C5-C12,1.486
C12:N13,1.355
N13:N14,1.307
N14:N15,1.318
N15:N16,1.320
N11:C7,1.341
N16:C12,1.327

angle,value (degrees)
C1-C2-C3,109.5
C1-C2-C4,107.4
C1-C2-C5,109.7
C3-C2-C4,110.3
C3-C2-C5,108.1
C4-C2-C5,111.8
C2-C5-N6,129.9
C2-C5-C12,118.1
N6-C5-C12,112.0
C5-N6-C7,124.5
N6-C7-N8,128.9
N6-C7-N11,122.2
N8-C7-N11,108.4
C7-N8-N9,105.5